## Heats of reaction (calculated, gas phase, 298.15 K, ±0.7 kcal/mol)

| reaction | reaction enthalpy (kcal/mol) |
| --- | --- |
| O=[N+]([O-])c1nn[nH]n1 + 3 [H][H] (hydrogen) = Nc1nn[nH]n1 + 2 O (water) | -125.5 |
| O=[N+]([O-])c1nnc(Cl)[nH]1 + 3 [H][H] (hydrogen) = Nc1nnc(Cl)[nH]1 + 2 O (water) | -120.7 |
| O=[N+]([O-])c1nnc(Cl)o1 + 3 [H][H] (hydrogen) = Nc1nnc(Cl)o1 + 2 O (water) | -130.1 |
| O=[N+]([O-])c1nncc(B(O)O)c1Cl + ClCl (chlorine) = O=[N+]([O-])c1nnc(Cl)c(B(O)O)c1Cl + Cl (hydrogen chloride) | -29.8 |
| O=[N+]([O-])c1nncc(B(O)O)c1Cl + O[N+](=O)[O-] (nitric acid) = O=[N+]([O-])c1nnc([N+](=O)[O-])c(B(O)O)c1Cl + O (water) | -25.1 |
| O=[N+]([O-])c1nncc(B(O)O)c1Cl + 3 [H][H] (hydrogen) = Nc1nncc(B(O)O)c1Cl + 2 O (water) | -125.6 |
| O=[N+]([O-])c1nncnc1C=NO + ClCl (chlorine) = O=[N+]([O-])c1nnc(Cl)nc1C=NO + Cl (hydrogen chloride) | -27.2 |
| O=[N+]([O-])c1nncnc1C=NO + O[N+](=O)[O-] (nitric acid) = O=[N+]([O-])c1nnc([N+](=O)[O-])c(C=NO)n1 + O (water) | -18.8 |
| O=[N+]([O-])c1nncnc1C=NO + [H][H] (hydrogen) = O=[N+]([O-])c1nncnc1CNO | -16.7 |
| O=[N+]([O-])c1nncnc1C=NO + 3 [H][H] (hydrogen) = Nc1nncnc1C=NO + 2 O (water) | -129.4 |
| O=[N+]([O-])c1nncnc1C=NO + C (methane) = C=NO + Cc1ncnnc1[N+](=O)[O-] | 2.5 |
| O=[N+]([O-])c1nncs1 + ClCl (chlorine) = O=[N+]([O-])c1nnc(Cl)s1 + Cl (hydrogen chloride) | -24.9 |
| O=[N+]([O-])c1nncs1 + 3 [H][H] (hydrogen) = Nc1nncs1 + 2 O (water) | -122.7 |
| O=[N+]([O-])c1nncs1 + O[N+](=O)[O-] (nitric acid) = O=[N+]([O-])c1nnc([N+](=O)[O-])s1 + O (water) | -17.5 |
| O=[N+]([O-])c1nnn[nH]1 + 3 [H][H] (hydrogen) = Nc1nnn[nH]1 + 2 O (water) | -124.5 |